## Proton affinities (computed, gas phase, 298.15 K, ±0.4 kcal/mol)

### CC(=O)COCCO

ion formed: atom | proton affinity (kcal/mol)
CC(=[OH+])COCCO: O | 213.3
CC(=O)C[OH+]CCO: O | 203.9

### CC(=O)COCN(C)C

CC(=O)COC[NH+](C)C: N | 236.6

### CC(=O)COCO

CC(=[OH+])COCO: O | 206.7
CC(=O)C[OH+]CO: O | 197.6

### CC(=O)COCS

CC(=[OH+])COCS: O | 203.0
CC(=O)C[OH+]CS: O | 197.2
CC(=O)COC[SH2+]: S | 188.1